Bonds broken and formed (calculated, isolated molecules, 298.15 K, bond dissociation enthalpies in kcal/mol, from a machine-learned potential, ±0.5 kcal/mol)

FC(F)(F)c1csc(Cc2ccccc2)n1 + chlorine, ClCl -> FC(F)(F)c1csc(Cc2ccccc2Cl)n1 + hydrogen chloride, Cl; broken C-H in FC(F)(F)c1csc(Cc2ccccc2)n1 112.7, Cl-Cl in chlorine, ClCl 57.8; formed C-Cl in FC(F)(F)c1csc(Cc2ccccc2Cl)n1 97.4, H-Cl in hydrogen chloride, Cl 103.0; ΔH 170.5 - 200.4 = -29.9 kcal/mol

CC(C)(C)c1cccc(C(=O)CS(C)(=O)=O)c1 + water, O -> CS(=O)(=O)O + CC(=O)c1cccc(C(C)(C)C)c1; broken S-C in CC(C)(C)c1cccc(C(=O)CS(C)(=O)=O)c1 65.9, O-H in water, O 118.6; formed S-O in CS(=O)(=O)O 90.4, C-H in CC(=O)c1cccc(C(C)(C)C)c1 96.9; ΔH 184.5 - 187.3 = -2.8 kcal/mol

NC(S)C(=O)OCCO + water, O -> OCO + COC(=O)C(N)S; broken C-C in NC(S)C(=O)OCCO 88.5, O-H in water, O 118.6; formed C-O in OCO 98.7, C-H in COC(=O)C(N)S 100.8; ΔH 207.1 - 199.5 = 7.6 kcal/mol

FC[SiH3] + hydrogen chloride, Cl -> [SiH3]CCl + hydrogen fluoride, F; broken C-F in FC[SiH3] 103.8, Cl-H in hydrogen chloride, Cl 103.0; formed C-Cl in [SiH3]CCl 80.0, F-H in hydrogen fluoride, F 136.3; ΔH 206.8 - 216.3 = -9.5 kcal/mol

C#CCNC(=O)OCOC + ammonia, N -> C#CCNC(=O)OCN + methanol, CO; broken C-O in C#CCNC(=O)OCOC 89.6, N-H in ammonia, N 107.2; formed C-N in C#CCNC(=O)OCN 90.6, O-H in methanol, CO 104.7; ΔH 196.8 - 195.3 = 1.5 kcal/mol

CC(=O)C(=O)Cc1ccc(C)cc1 + water, O -> pyruvic acid, CC(=O)C(=O)O + Cc1ccc(C)cc1; broken C-C in CC(=O)C(=O)Cc1ccc(C)cc1 71.9, O-H in water, O 118.6; formed C-O in pyruvic acid, CC(=O)C(=O)O 108.0, C-H in Cc1ccc(C)cc1 89.2; ΔH 190.5 - 197.2 = -6.7 kcal/mol

O=C1CC(Cl)CN1CO + hydrogen, [H][H] -> methanol, CO + O=C1CC(Cl)CN1; broken C-N in O=C1CC(Cl)CN1CO 96.4, H-H in hydrogen, [H][H] 104.1; formed C-H in methanol, CO 96.0, N-H in O=C1CC(Cl)CN1 108.3; ΔH 200.5 - 204.3 = -3.8 kcal/mol